Electron affinities of radicals, computed (isolated molecules, 298.15 K, from a machine-learned potential, ±0.02 eV)

{"radical": "[NH]C(=O)C1CCCC1c1ccccc1", "anion": "[NH-]C(=O)C1CCCC1c1ccccc1", "electron_affinity_ev": 3.046}
{"radical": "NC(=O)[C]1CCCC1c1ccccc1", "anion": "NC(=O)[C-]1CCCC1c1ccccc1", "electron_affinity_ev": 1.452}
{"radical": "[CH2]C(=O)CC(=O)NCCN", "anion": "[CH2-]C(=O)CC(=O)NCCN", "electron_affinity_ev": 2.653}
{"radical": "CC(=O)[CH]C(=O)NCCN", "anion": "CC(=O)[CH-]C(=O)NCCN", "electron_affinity_ev": 2.915}
{"radical": "CC(=O)CC(=O)[N]CCN", "anion": "CC(=O)CC(=O)[N-]CCN", "electron_affinity_ev": 3.145}
{"radical": "N#C[CH]C=CC[SiH3]", "anion": "N#C[CH-]C=CC[SiH3]", "electron_affinity_ev": 1.800}
{"radical": "O=C[CH]NC(=O)NCC(F)(F)F", "anion": "O=C[CH-]NC(=O)NCC(F)(F)F", "electron_affinity_ev": 2.336}
{"radical": "O=CC[N]C(=O)NCC(F)(F)F", "anion": "O=CC[N-]C(=O)NCC(F)(F)F", "electron_affinity_ev": 3.240}
{"radical": "O=CCNC(=O)[N]CC(F)(F)F", "anion": "O=CCNC(=O)[N-]CC(F)(F)F", "electron_affinity_ev": 3.236}
{"radical": "[CH2]C(=O)NC(C)CCN(C)C", "anion": "[CH2-]C(=O)NC(C)CCN(C)C", "electron_affinity_ev": 1.490}
{"radical": "CC(=O)[N]C(C)CCN(C)C", "anion": "CC(=O)[N-]C(C)CCN(C)C", "electron_affinity_ev": 2.648}